Molecules relaxed and distorted, calculated positions (Å). Atoms in the order of the SMILES, hydrogens last

# CC/C=N\N

75.8 kcal/mol higher:
atom,x (Å),y (Å),z (Å)
C1,0.487,-1.146,0.830
C2,1.008,-0.051,-0.163
C3,0.226,1.095,0.142
N4,-1.048,1.495,-0.045
N5,-1.672,0.531,-0.748
H6,0.947,-2.168,0.653
H7,-0.697,-1.370,0.802
H8,0.701,-0.977,1.834
H9,1.843,-0.002,-0.124
H10,0.797,-0.463,-1.132
H11,0.756,1.928,0.730
H12,-1.240,-0.148,-1.377
H13,-2.311,0.957,-1.219

Relaxed:
atom,x (Å),y (Å),z (Å)
C1,0.508,-1.183,0.861
C2,0.934,-0.104,-0.139
C3,0.242,1.202,0.121
N4,-0.969,1.495,-0.170
N5,-1.738,0.512,-0.766
H6,0.997,-2.131,0.642
H7,-0.569,-1.332,0.829
H8,0.775,-0.888,1.873
H9,2.010,0.051,-0.082
H10,0.728,-0.445,-1.159
H11,0.783,1.987,0.636
H12,-1.218,-0.117,-1.368
H13,-2.481,0.957,-1.278

# C=C(C)[C@H]1N[C@@H]1OC(F)(F)F

29.1 kcal/mol higher:
atom,x (Å),y (Å),z (Å)
C1,1.355,1.829,-1.089
C2,0.683,1.269,-0.070
C3,1.352,1.080,1.280
C4,-0.533,0.605,-0.247
N5,-1.174,0.353,-1.566
C6,-0.700,-0.720,-0.828
O7,-1.560,-1.664,-0.368
C8,-1.367,-2.355,0.700
F9,-2.345,-3.213,0.881
F10,-1.083,-1.655,1.728
F11,-0.241,-3.152,0.520
H12,0.849,1.954,-2.023
H13,2.306,2.385,-0.911
H14,2.249,1.615,1.387
H15,0.552,1.588,2.000
H16,1.375,0.134,1.634
H17,-1.402,0.796,0.437
H18,-0.581,0.623,-2.311
H19,0.290,-1.225,-1.158

Relaxed:
atom,x (Å),y (Å),z (Å)
C1,1.359,1.873,-1.052
C2,0.723,1.243,-0.063
C3,1.280,1.128,1.324
C4,-0.597,0.591,-0.251
N5,-1.183,0.337,-1.576
C6,-0.663,-0.767,-0.830
O7,-1.670,-1.671,-0.428
C8,-1.356,-2.412,0.645
F9,-2.352,-3.243,0.881
F10,-1.155,-1.673,1.742
F11,-0.240,-3.130,0.462
H12,0.931,1.977,-2.040
H13,2.329,2.321,-0.890
H14,2.253,1.608,1.398
H15,0.608,1.594,2.046
H16,1.381,0.081,1.613
H17,-1.347,0.819,0.495
H18,-0.542,0.581,-2.321
H19,0.246,-1.257,-1.156

# CC[C@H](O)[C@@H](O)Cc1ccc(OC)cc1

240.8 kcal/mol higher:
atom,x (Å),y (Å),z (Å)
C1,2.023,-3.687,0.592
C2,1.189,-3.557,-0.923
C3,1.318,-2.298,-1.613
O4,2.847,-2.189,-2.109
C5,1.131,-1.141,-0.929
O6,1.387,0.158,-1.856
C7,-0.270,-0.992,-0.505
C8,-0.893,0.220,0.199
C9,-0.560,0.763,1.496
C10,-0.894,1.667,2.048
C11,-1.605,2.713,1.212
O12,-1.653,3.832,1.911
C13,-2.355,4.795,1.171
C14,-1.691,2.415,-0.026
C15,-1.375,1.288,-0.552
H16,3.166,-3.381,0.468
H17,1.533,-2.769,1.214
H18,2.042,-4.761,1.047
H19,1.706,-4.335,-1.418
H20,0.171,-3.818,-0.757
H21,0.719,-2.409,-2.538
H22,3.150,-1.255,-2.331
H23,1.493,-0.832,0.047
H24,1.192,0.812,-1.226
H25,-0.515,-1.798,0.208
H26,-0.879,-1.128,-1.355
H27,0.018,-0.270,2.101
H28,-0.519,2.126,3.329
H29,-1.676,5.135,0.341
H30,-3.361,4.649,0.576
H31,-2.501,5.759,1.764
H32,-2.187,3.319,-0.611
H33,-1.716,1.063,-1.612

Relaxed:
atom,x (Å),y (Å),z (Å)
C1,1.986,-3.607,0.560
C2,1.271,-3.600,-0.785
C3,1.460,-2.324,-1.587
O4,2.831,-2.242,-1.939
C5,1.045,-1.055,-0.863
O6,1.343,-0.002,-1.779
C7,-0.429,-1.037,-0.471
C8,-0.820,0.275,0.149
C9,-0.543,0.538,1.497
C10,-0.851,1.758,2.069
C11,-1.446,2.762,1.299
O12,-1.715,3.924,1.951
C13,-2.320,4.954,1.196
C14,-1.724,2.527,-0.042
C15,-1.407,1.287,-0.601
H16,3.039,-3.365,0.433
H17,1.554,-2.883,1.252
H18,1.913,-4.588,1.027
H19,1.650,-4.415,-1.403
H20,0.204,-3.782,-0.652
H21,0.849,-2.386,-2.498
H22,2.962,-1.366,-2.313
H23,1.664,-0.938,0.032
H24,1.115,0.831,-1.359
H25,-0.619,-1.849,0.233
H26,-1.029,-1.224,-1.365
H27,-0.087,-0.232,2.106
H28,-0.645,1.958,3.110
H29,-1.679,5.268,0.370
H30,-3.288,4.639,0.803
H31,-2.461,5.783,1.880
H32,-2.185,3.283,-0.659
H33,-1.631,1.109,-1.645

# O/C(=C/c1ccc(Cl)cc1)Cc1cccs1

Relaxed:
atom,x (Å),y (Å),z (Å)
O1,-0.252,-0.144,2.713
C2,-0.026,-0.371,1.386
C3,1.170,-0.850,1.017
C4,1.571,-1.233,-0.341
C5,0.747,-1.970,-1.196
C6,1.158,-2.315,-2.478
C7,2.418,-1.933,-2.912
Cl8,2.939,-2.359,-4.507
C9,3.274,-1.224,-2.077
C10,2.847,-0.885,-0.802
C11,-1.180,-0.042,0.474
C12,-1.779,1.293,0.807
C13,-2.943,1.546,1.484
C14,-3.184,2.936,1.676
C15,-2.194,3.709,1.145
S16,-0.970,2.759,0.414
H17,-0.984,0.475,2.796
H18,1.913,-0.940,1.799
H19,-0.219,-2.306,-0.847
H20,0.516,-2.888,-3.132
H21,4.256,-0.943,-2.427
H22,3.509,-0.330,-0.151
H23,-0.845,-0.070,-0.560
H24,-1.962,-0.796,0.590
H25,-3.606,0.761,1.817
H26,-4.050,3.338,2.178
H27,-2.119,4.782,1.138

175.7 kcal/mol higher:
atom,x (Å),y (Å),z (Å)
O1,-0.345,-0.130,2.738
C2,-0.043,-0.418,1.393
C3,1.136,-0.929,1.156
C4,1.630,-1.223,-0.318
C5,0.597,-1.897,-1.142
C6,1.191,-2.384,-2.368
C7,2.449,-1.938,-2.834
Cl8,2.895,-2.318,-4.687
C9,3.098,-1.322,-2.134
C10,2.839,-1.010,-0.879
C11,-1.242,-0.001,0.430
C12,-1.839,1.355,0.841
C13,-3.035,1.510,1.470
C14,-3.108,2.934,1.542
C15,-2.156,3.726,1.065
S16,-0.877,2.827,0.429
H17,-0.793,0.472,2.780
H18,1.974,-0.887,1.936
H19,-0.385,-2.223,-0.971
H20,0.475,-2.872,-3.125
H21,4.208,-0.986,-2.361
H22,3.529,-0.351,-0.146
H23,-0.792,-0.086,-0.535
H24,-1.978,-0.951,0.533
H25,-3.605,0.751,1.820
H26,-4.020,3.443,2.029
H27,-2.152,4.826,1.132